Calculated electron affinities of radicals (gas phase, 298.15 K, ±2 kJ/mol):

radical	anion	electron affinity (kJ/mol)
NCN1CC[C](C(N)=O)CC1	NCN1CC[C-](C(N)=O)CC1	128.6
[CH2]C(=O)NCOC(=O)CCl	[CH2-]C(=O)NCOC(=O)CCl	197.0
CC(=O)OCOC(=O)[CH]C(C)C	CC(=O)OCOC(=O)[CH-]C(C)C	200.5
[CH2]C(=O)OCOC(=O)CC(C)C	[CH2-]C(=O)OCOC(=O)CC(C)C	213.4
CC(=O)NCOC(=O)[CH]Cl	CC(=O)NCOC(=O)[CH-]Cl	225.3
C#CC1[CH]C(=O)N([N+](=O)[O-])C1	C#CC1[CH-]C(=O)N([N+](=O)[O-])C1	261.2
[CH2]C(=O)CC=NC(=O)Cc1ccncc1	[CH2-]C(=O)CC=NC(=O)Cc1ccncc1	261.4
CC(=O)CC=NC(=O)[CH]c1ccncc1	CC(=O)CC=NC(=O)[CH-]c1ccncc1	275.4
CCCNC(=O)[CH]P(=O)(O)O	CCCNC(=O)[CH-]P(=O)(O)O	282.0
[NH]C(=O)C1CCN(CN)CC1	[NH-]C(=O)C1CCN(CN)CC1	292.6
[C]#Cc1cc(C(C)C)cc(N(C)C)c1	[C-]#Cc1cc(C(C)C)cc(N(C)C)c1	294.2
CC(=O)[CH]C=NC(=O)Cc1ccncc1	CC(=O)[CH-]C=NC(=O)Cc1ccncc1	315.6
CC(=O)[N]COC(=O)CCl	CC(=O)[N-]COC(=O)CCl	318.5
[C]#CC1CC(=O)N([N+](=O)[O-])C1	[C-]#CC1CC(=O)N([N+](=O)[O-])C1	354.9
CC(C)CC(C(=O)[N]CBr)[N+](=O)[O-]	CC(C)CC(C(=O)[N-]CBr)[N+](=O)[O-]	378.5
CCCNC(=O)CP([O])(=O)O	CCCNC(=O)CP(=O)([O-])O	449.4